## Conformers, computed (isolated molecules, atoms numbered as in the SMILES, hydrogens last, ±0.1 kcal/mol)

### Br/C=C/OCOc1ccccc1

conformer: shape | energy above the lowest (kcal/mol)
- 1: C2-C3-O4-C5 -10°; C3-O4-C5-O6 69°; O4-C5-O6-C7 74°; C5-O6-C7-C8 169° | 0.00
- 2: C2-C3-O4-C5 -168°; C3-O4-C5-O6 66°; O4-C5-O6-C7 75°; C5-O6-C7-C8 -14° | 0.77
- 3: C2-C3-O4-C5 -173°; C3-O4-C5-O6 -67°; O4-C5-O6-C7 -76°; C5-O6-C7-C8 -166° | 0.83
- 4: C2-C3-O4-C5 0°; C3-O4-C5-O6 178°; O4-C5-O6-C7 78°; C5-O6-C7-C8 168° | 1.98

### O=C(O)/C=C/C=C/C=C/F

- 1: O1-C2-O3-H11 0°; O1-C2-C4-C5 0°; C4-C5-C6-C7 -180°; C6-C7-C8-C9 180° | 0.00
- 2: O1-C2-O3-H11 0°; O1-C2-C4-C5 180°; C4-C5-C6-C7 180°; C6-C7-C8-C9 180° | 0.40
- 3: O1-C2-O3-H11 0°; O1-C2-C4-C5 0°; C4-C5-C6-C7 180°; C6-C7-C8-C9 34° | 3.14
- 4: O1-C2-O3-H11 0°; O1-C2-C4-C5 -178°; C4-C5-C6-C7 -180°; C6-C7-C8-C9 35° | 3.52
- 5: O1-C2-O3-H11 180°; O1-C2-C4-C5 0°; C4-C5-C6-C7 180°; C6-C7-C8-C9 -180° | 5.38